# Acidities, calculated (isolated molecules, 298.15 K, from a machine-learned potential, ±2 kJ/mol)

## C=CC(N)C(=O)OCc1ccccc1

| ion formed | atom | deprotonation enthalpy (kJ/mol) |
| --- | --- | --- |
| C=C[C-](N)C(=O)OCc1ccccc1 | C | 1471 |
| C=CC([NH-])C(=O)OCc1ccccc1 | N | 1592 |

## COC(=O)C1CCCCCC1N(C)C

| ion formed | atom | deprotonation enthalpy (kJ/mol) |
| --- | --- | --- |
| COC(=O)[C-]1CCCCCC1N(C)C | C | 1533 |